Vibrations, calculated (gas phase, harmonic)

**COC(=O)[C@H]1C[C@H](/C=C(\C=N/O)c2nnn[nH]2)NN1, C9H13N7O3**

Harmonic vibrations (cm^-1): 17, 32, 41, 47, 61, 66, 102, 128, 151, 157, 174, 209, 221, 249, 257, 305, 347, 356, 394, 415, 447, 483, 507, 588, 639, 664, 671, 710, 736, 745, 755, 789, 803, 858, 877, 898, 904, 925, 938, 944, 982, 1018, 1036, 1044, 1075, 1087, 1091, 1102, 1110, 1145, 1162, 1182, 1186, 1218, 1228, 1247, 1253, 1270, 1308, 1316, 1332, 1345, 1371, 1377, 1384, 1398, 1449, 1458, 1481, 1497, 1502, 1508, 1540, 1576, 1665, 1706, 1790, 3037, 3064, 3070, 3086, 3124, 3154, 3171, 3175, 3187, 3472, 3503, 3619, 3833
Zero-point energy: 156.6 kcal/mol
Entropy at 298.15 K (vibrations below 60 cm^-1 counted as 60): 576.8 J/(mol K)
Rotational constants (GHz): 0.846, 0.153, 0.143

**COC(=O)[C@H]1C[C@H](/C=C(\C=N\O)c2nnn[nH]2)NN1, C9H13N7O3**

Harmonic vibrations (cm^-1): 19, 32, 43, 52, 66, 81, 129, 141, 150, 157, 163, 191, 213, 247, 258, 299, 333, 345, 362, 402, 410, 417, 502, 589, 615, 656, 677, 683, 727, 749, 753, 767, 803, 858, 876, 897, 921, 937, 964, 981, 1018, 1021, 1041, 1051, 1075, 1081, 1087, 1101, 1118, 1141, 1161, 1186, 1197, 1218, 1230, 1246, 1249, 1268, 1295, 1310, 1319, 1340, 1376, 1380, 1395, 1438, 1456, 1473, 1481, 1498, 1502, 1508, 1539, 1581, 1645, 1687, 1788, 3023, 3062, 3069, 3085, 3126, 3153, 3163, 3175, 3186, 3472, 3506, 3619, 3837
Zero-point energy: 156.5 kcal/mol
Entropy at 298.15 K (vibrations below 60 cm^-1 counted as 60): 576.6 J/(mol K)
Rotational constants (GHz): 0.728, 0.158, 0.141

**COC(=O)[C@H]1C[C@@H](/C=C(\C=N/O)c2nnn[nH]2)NN1, C9H13N7O3**

Harmonic vibrations (cm^-1): 12, 17, 43, 55, 79, 92, 125, 143, 160, 167, 190, 201, 226, 248, 278, 318, 349, 365, 384, 417, 444, 480, 519, 580, 595, 671, 702, 714, 745, 757, 788, 808, 830, 842, 862, 882, 896, 907, 933, 939, 969, 1006, 1018, 1035, 1042, 1053, 1088, 1098, 1102, 1147, 1160, 1184, 1186, 1211, 1217, 1226, 1256, 1265, 1302, 1327, 1331, 1345, 1362, 1377, 1381, 1393, 1441, 1458, 1480, 1497, 1501, 1508, 1522, 1576, 1668, 1709, 1791, 3049, 3050, 3068, 3080, 3142, 3153, 3156, 3186, 3222, 3493, 3514, 3605, 3836
Zero-point energy: 156.6 kcal/mol
Entropy at 298.15 K (vibrations below 60 cm^-1 counted as 60): 563.7 J/(mol K)
Rotational constants (GHz): 0.552, 0.283, 0.262

**CC(=O)Oc1cccc(C(=O)CC#N)c1, C11H9NO3**

Harmonic vibrations (cm^-1): 29, 43, 48, 71, 87, 91, 121, 170, 200, 273, 317, 345, 361, 379, 422, 448, 490, 530, 536, 588, 598, 671, 693, 720, 745, 818, 875, 898, 933, 947, 954, 966, 1006, 1019, 1032, 1068, 1072, 1107, 1177, 1192, 1236, 1247, 1302, 1311, 1326, 1351, 1411, 1466, 1467, 1480, 1487, 1527, 1640, 1651, 1753, 1822, 2298, 3066, 3068, 3139, 3144, 3185, 3198, 3212, 3221, 3235
Zero-point energy: 111.9 kcal/mol
Entropy at 298.15 K (vibrations below 60 cm^-1 counted as 60): 503.4 J/(mol K)
Rotational constants (GHz): 0.833, 0.437, 0.321

**FC(F)(F)[C@]12CCCC[C@@H]1CC2, C9H13F3**

Harmonic vibrations (cm^-1): 55, 124, 211, 254, 255, 296, 308, 316, 368, 399, 449, 489, 509, 557, 579, 610, 661, 746, 783, 812, 839, 860, 889, 921, 943, 951, 1005, 1038, 1060, 1083, 1112, 1135, 1159, 1165, 1178, 1189, 1201, 1218, 1235, 1248, 1272, 1277, 1292, 1328, 1346, 1363, 1374, 1386, 1400, 1445, 1489, 1495, 1500, 1507, 1517, 1520, 2987, 3022, 3040, 3051, 3056, 3076, 3078, 3090, 3092, 3101, 3122, 3139, 3164
Zero-point energy: 132.6 kcal/mol
Entropy at 298.15 K (vibrations below 60 cm^-1 counted as 60): 407.0 J/(mol K)
Rotational constants (GHz): 1.282, 0.969, 0.797

**CC(=O)OOCc1ccco1, C7H8O4**

Harmonic vibrations (cm^-1): 15, 52, 68, 76, 129, 140, 286, 309, 384, 400, 511, 591, 611, 636, 651, 756, 768, 831, 856, 882, 901, 912, 942, 980, 1009, 1024, 1040, 1064, 1114, 1186, 1214, 1252, 1258, 1317, 1377, 1400, 1432, 1467, 1481, 1487, 1541, 1640, 1852, 3066, 3066, 3128, 3146, 3181, 3255, 3269, 3295
Zero-point energy: 90.4 kcal/mol
Entropy at 298.15 K (vibrations below 60 cm^-1 counted as 60): 431.5 J/(mol K)
Rotational constants (GHz): 1.760, 0.936, 0.783